Torsional profiles (computed, isolated molecules, the rest relaxed at each angle, atoms numbered as in the SMILES, hydrogens last, from a machine-learned potential, ±0.004 eV)

Nc1ccc([C@@H]2CN2)cc1

C4-C5-C6-C7 angle (degrees),relative energy (eV)
-150,0.024
-120,0.001
-90,0.029
-60,0.066
-30,0.090
0,0.086
30,0.022
60,0.000
90,0.029
120,0.067
150,0.093
180,0.088

CC(=O)OC=N

C1-C2-O4-C5 angle (degrees),relative energy (eV)
-150,0.071
-120,0.269
-90,0.431
-60,0.411
-30,0.343
0,0.325
30,0.343
60,0.411
90,0.431
120,0.269
150,0.071
180,0.000

FC(F)(F)c1ccc(-c2ccon2)cc1

C7-C8-C9-C10 angle (degrees),relative energy (eV)
-150,0.010
-120,0.080
-90,0.142
-60,0.081
-30,0.010
0,0.000
30,0.010
60,0.081
90,0.142
120,0.080
150,0.010
180,0.000